One bond to hydrogen stretched or pressed: calculated positions (Å) and forces (eV/Å, ±0.009); atoms in the order of the SMILES, hydrogens last

molecule	bond	relaxed length (Å)	length (Å)	force on H, away from its neighbour (eV/Å)	energy above the relaxed shape (eV)
CP(C)[C@H](CO)Cc1ccccc1	C9–H26	1.082	0.996	3.896	0.156

CP(C)[C@H](CO)Cc1ccccc1:

atom x y z Fx Fy Fz
C1 -2.829 2.304 0.578 -0.005 0.018 0.007
P2 -1.451 1.617 1.578 -0.008 -0.006 0.004
C3 -0.274 3.016 1.419 0.000 0.021 -0.011
C4 -0.742 0.419 0.347 0.023 0.014 -0.013
C5 -1.636 -0.818 0.293 -0.016 -0.017 -0.007
O6 -1.618 -1.559 1.502 0.006 0.000 0.012
C7 0.709 0.056 0.704 -0.018 -0.025 0.036
C8 1.332 -0.884 -0.293 0.053 0.019 -0.088
C9 1.272 -2.266 -0.114 1.708 1.353 -3.052
C10 1.828 -3.127 -1.056 0.026 0.086 -0.048
C11 2.452 -2.616 -2.190 -0.003 -0.032 0.011
C12 2.517 -1.239 -2.377 -0.019 -0.022 0.026
C13 1.959 -0.383 -1.433 0.009 0.046 0.003
H14 -3.613 1.560 0.447 0.001 -0.004 -0.002
H15 -2.489 2.640 -0.404 0.001 -0.001 -0.002
H16 -3.263 3.151 1.110 0.003 -0.011 -0.005
H17 -0.037 3.228 0.374 -0.002 -0.003 0.007
H18 -0.732 3.902 1.860 0.005 -0.010 0.004
H19 0.646 2.812 1.962 0.002 -0.004 0.000
H20 -0.756 0.892 -0.643 -0.006 0.001 0.002
H21 -2.660 -0.530 0.032 0.005 0.001 -0.002
H22 -1.282 -1.500 -0.478 -0.002 0.009 0.002
H23 -1.842 -0.956 2.218 0.001 -0.005 -0.010
H24 1.306 0.967 0.749 0.007 0.005 0.001
H25 0.728 -0.396 1.697 -0.004 0.008 -0.013
H26 0.819 -2.633 0.693 -1.765 -1.438 3.162
H27 1.776 -4.196 -0.903 -0.005 -0.003 0.004
H28 2.887 -3.284 -2.919 0.002 -0.001 -0.005
H29 3.007 -0.834 -3.250 0.005 0.011 -0.017
H30 2.021 0.689 -1.577 -0.004 -0.010 -0.005